Electron affinities of radicals (calculated, gas phase, 298.15 K, ±1.8 kJ/mol):

radical: anion | electron affinity (kJ/mol)
COC(=O)[CH]N=C=N: COC(=O)[CH-]N=C=N | 174.3
N#C[CH]CN=C=N: N#C[CH-]CN=C=N | 193.0
N#C[CH]N=C=N: N#C[CH-]N=C=N | 177.2